## Heats of reaction, computed (gas phase, 298.15 K, machine-learned potential, ±0.6 kcal/mol)

reaction	heat of reaction (kcal/mol)	Gibbs energy of reaction (kcal/mol)
CC(=O)OCC(C)CC(N)=O ⇌ CC(=O)OCC(C)CC#N + water (O)	18.5	7.1